Relaxed molecules, calculated positions (Å). Atoms in the order of the SMILES, hydrogens last

Positions:
C1 -3.261 -0.990 1.541
S2 -3.412 -0.044 0.014
C3 -1.742 0.347 -0.319
C4 -1.399 1.332 -1.177
C5 -0.012 1.580 -1.519
O6 0.350 2.441 -2.307
C7 0.944 0.700 -0.813
C8 2.324 0.817 -1.013
C9 3.201 -0.009 -0.338
C10 2.709 -0.969 0.553
C11 1.349 -1.102 0.766
C12 0.480 -0.263 0.073
O13 -0.858 -0.451 0.314
H14 -2.782 -0.400 2.315
H15 -2.715 -1.912 1.373
H16 -4.282 -1.218 1.837
H17 -2.168 1.943 -1.624
H18 2.667 1.571 -1.707
H19 4.266 0.083 -0.496
H20 3.394 -1.615 1.083
H21 0.948 -1.838 1.448

Bonds of each atom but hydrogen, with their lengths:
C1: S2 1.803, H14 1.085, H15 1.085, H16 1.087
S2: C1 1.803, C3 1.747
C3: S2 1.747, C4 1.351, O13 1.349
C4: C3 1.351, C5 1.450, H17 1.079
C5: C4 1.450, O6 1.222, C7 1.479
O6: C5 1.222
C7: C5 1.479, C8 1.399, C12 1.388
C8: C7 1.399, C9 1.381, H18 1.081
C9: C8 1.381, C10 1.399, H19 1.081
C10: C9 1.399, C11 1.383, H20 1.080
C11: C10 1.383, C12 1.393, H21 1.081
C12: C7 1.388, C11 1.393, O13 1.372
O13: C3 1.349, C12 1.372

Double bond: C5=O6
Aromatic bonds: C3:C4, C3:O13, C4:C5, C5:C7, C7:C8, C7:C12, C8:C9, C9:C10, C10:C11, C11:C12, C12:O13

SMILES: CSc1cc(=O)c2ccccc2o1

Positions:
C1 1.940 -5.132 -1.916
C2 1.198 -4.025 -1.324
C3 0.579 -3.111 -0.837
C4 -0.140 -2.017 -0.236
O5 -1.408 -1.671 -0.808
C6 -0.339 -0.738 -0.943
C7 -0.455 0.542 -0.204
C8 0.354 1.621 -0.557
C9 0.280 2.815 0.147
C10 -0.607 2.965 1.214
C11 -0.693 4.268 1.957
C12 -1.417 1.883 1.554
C13 -1.346 0.683 0.855
H14 2.257 -4.886 -2.928
H15 1.323 -6.028 -1.960
H16 2.826 -5.357 -1.325
H17 -0.127 -1.977 0.848
H18 0.068 -0.674 -1.946
H19 1.044 1.526 -1.386
H20 0.917 3.643 -0.136
H21 -1.078 5.058 1.312
H22 -1.352 4.186 2.818
H23 0.289 4.584 2.309
H24 -2.118 1.982 2.373
H25 -1.992 -0.144 1.115

Bonds of each atom but hydrogen, with their lengths:
C1: C2 1.458, H14 1.089, H15 1.089, H16 1.089
C2: C1 1.458, C3 1.207
C3: C2 1.207, C4 1.440
C4: C3 1.440, O5 1.433, C6 1.475, H17 1.085
O5: C4 1.433, C6 1.425
C6: C4 1.475, O5 1.425, C7 1.483, H18 1.084
C7: C6 1.483, C8 1.394, C13 1.391
C8: C7 1.394, C9 1.388, H19 1.083
C9: C8 1.388, C10 1.396, H20 1.082
C10: C9 1.396, C11 1.502, C12 1.394
C11: C10 1.502, H21 1.090, H22 1.087, H23 1.090
C12: C10 1.394, C13 1.391, H24 1.083
C13: C7 1.391, C12 1.391, H25 1.081

Triple bond: C2#C3
Aromatic bonds: C7:C8, C7:C13, C8:C9, C9:C10, C10:C12, C12:C13

SMILES: CC#C[C@@H]1O[C@H]1c1ccc(C)cc1